**Computed tautomeric equilibria (gas phase, 298.15 K, machine-learned potential, ±1.7 kJ/mol)**

tautomer A	tautomer B	ΔH (A to B) (kJ/mol)	ΔG (A to B) (kJ/mol)
OCC1=C(O)OC(CO)C1	O=C1OC(CO)CC1CO	-100.2	-97.0
O=C(O)CC(O)=NCF	O=C(O)CC(=O)NCF	-57.5	-59.3
O=C(O)C=C(O)NCF	O=C(O)CC(=O)NCF	-26.2	-30.7
O=C(C=C(O)O)NCF	O=C(O)CC(=O)NCF	-37.8	-42.2
OC(O)=CC(O)=NCF	O=C(O)CC(=O)NCF	-93.7	-99.8